## Computed tautomeric equilibria (isolated molecules, 298.15 K, ±0.4 kcal/mol)

tautomer A,tautomer B,ΔH (A to B) (kcal/mol),ΔG (A to B) (kcal/mol),B at equilibrium (%)
C=C(O)OCCC(N)CO,CC(=O)OCCC(N)CO,-27.9,-29.2,>99
C=C(O)CC1C2C(C)C12,CC(=O)CC1C2C(C)C12,-10.9,-11.6,>99
CC(O)=CC1C2C(C)C12,CC(=O)CC1C2C(C)C12,-7.2,-8.2,>99
CS(=O)(=O)c1cc(F)cc(C(=N)O)c1,CS(=O)(=O)c1cc(F)cc(C(N)=O)c1,-12.0,-12.3,>99
CSc1cccc(=O)[nH]1,CSc1cccc(O)n1,-3.9,-3.5,>99